Distorted molecules: computed forces (eV/Å, ±0.009) and positions (Å); atoms in the order of the SMILES, hydrogens last

C/C=C\C=C\c1ccc(OC)cc1

Energy above the relaxed shape: 2.463 eV

{"atoms": ["C", "C", "C", "C", "C", "C", "C", "C", "C", "O", "C", "C", "C", "H", "H", "H", "H", "H", "H", "H", "H", "H", "H", "H", "H", "H", "H"],
 "forces": [[0.005, 0.009, -0.013], [-0.113, -0.073, -0.159], [0.006, -0.316, 0.291], [1.742, 7.375, -2.577], [1.403, -8.081, 9.918], [-2.171, -0.973, -3.845], [-0.715, -0.848, -0.856], [-0.065, 0.112, -0.196], [-0.028, 0.03, -0.069], [0.042, 0.034, 0.059], [-0.004, -0.02, 0.013], [0.043, 0.169, -0.04], [0.315, 0.198, 0.495], [0.008, 0.007, 0.01], [0.006, -0.012, 0.021], [0.006, 0.008, 0.017], [-0.023, -0.048, 0.0], [-0.032, -0.105, 0.011], [0.352, 1.247, -0.328], [-0.817, 1.243, -2.808], [0.008, -0.005, 0.025], [-0.021, -0.032, -0.02], [-0.003, 0.007, -0.006], [-0.001, 0.003, -0.004], [0.001, 0.0, -0.004], [0.014, 0.007, 0.035], [0.04, 0.064, 0.03]],
 "positions": [[2.066, 4.559, 0.579], [2.262, 3.676, 1.77], [1.813, 2.419, 1.924], [1.051, 1.652, 0.96], [0.577, 0.519, 0.911], [-0.096, -0.484, 0.298], [-0.553, -0.079, -0.967], [-1.249, -0.942, -1.785], [-1.519, -2.251, -1.368], [-2.21, -3.019, -2.249], [-2.482, -4.351, -1.857], [-1.081, -2.676, -0.12], [-0.378, -1.789, 0.694], [1.588, 5.495, 0.872], [1.454, 4.096, -0.19], [3.027, 4.82, 0.132], [2.828, 4.107, 2.588], [2.039, 1.911, 2.854], [0.804, 2.121, 0.017], [0.927, -0.056, 2.152], [-0.359, 0.926, -1.316], [-1.6, -0.63, -2.759], [-3.09, -4.38, -0.952], [-1.559, -4.909, -1.691], [-3.033, -4.798, -2.677], [-1.272, -3.678, 0.229], [-0.039, -2.128, 1.665]]}

CC#CCC(=O)[Si](C)(C)C

Energy above the relaxed shape: 0.292 eV

{"atoms": ["C", "C", "C", "C", "C", "O", "Si", "C", "C", "C", "H", "H", "H", "H", "H", "H", "H", "H", "H", "H", "H", "H", "H", "H"],
 "forces": [[1.775, 0.756, -1.169], [-0.093, -3.356, 1.657], [-0.139, 2.125, -1.001], [1.318, 0.875, 0.096], [1.697, 1.559, -2.868], [-1.874, -1.653, 2.631], [-0.417, -0.181, 0.349], [1.59, 0.433, -1.223], [-0.066, -0.592, -1.175], [0.702, 0.999, -0.547], [-0.155, -0.089, 0.06], [-0.814, 0.112, -0.119], [-0.636, 0.086, 0.668], [-0.861, -0.471, -0.063], [-0.172, 0.092, 0.049], [-0.865, -0.011, 0.779], [0.064, -0.265, 0.484], [-0.534, -0.281, -0.096], [-0.23, 0.692, 0.261], [0.187, -0.164, 0.571], [0.2, 0.132, 0.162], [-0.643, -0.153, 0.602], [0.095, -0.519, -0.098], [-0.125, -0.127, -0.009]],
 "positions": [[-1.554, 2.135, -2.622], [-1.38, 0.819, -2.084], [-1.315, -0.319, -1.605], [-1.205, -1.642, -0.971], [-0.812, -1.486, 0.53], [-1.458, -2.042, 1.337], [0.694, -0.38, 1.06], [0.019, 1.334, 1.416], [1.978, -0.384, -0.274], [1.321, -1.194, 2.622], [-1.16, 2.905, -1.954], [-2.563, 2.359, -2.869], [-0.937, 2.209, -3.557], [-2.109, -2.195, -1.026], [-0.402, -2.216, -1.457], [-0.762, 1.33, 2.126], [-0.327, 1.808, 0.477], [0.859, 1.957, 1.796], [2.338, -1.419, -0.489], [1.557, -0.003, -1.23], [2.844, 0.224, -0.044], [0.545, -1.244, 3.348], [1.723, -2.173, 2.442], [2.131, -0.577, 3.033]]}